Calculated geometry and vibrations (gas phase, Å, at the energy minimum)

**CSCC(=O)Nc1ccc2cnc(NO)cc2n1, C11H12N4O2S**

30
CSCC(=O)Nc1ccc2cnc(NO)cc2n1
C 0.171 0.613 2.480
H 3.005 -0.288 -2.336
N -4.571 2.486 0.347
N -0.571 -0.180 -0.105
H 4.043 -3.033 -1.136
C 2.470 -2.071 -0.101
C -1.362 0.668 0.604
C 3.346 -1.017 -3.069
O 3.124 -1.948 0.916
C 2.958 -2.988 -1.217
H 0.861 -1.626 -1.257
H -5.441 1.986 -1.245
O -4.670 2.529 -1.063
H 4.416 -1.180 -2.963
H -1.667 2.337 3.557
C -1.907 1.985 2.559
S 2.456 -2.574 -2.893
N -3.016 2.437 2.026
C -2.555 1.148 0.032
H -2.837 0.852 -0.965
C 0.534 -0.605 0.466
H 2.568 -3.988 -1.020
H 3.138 -0.641 -4.067
N 1.270 -1.469 -0.344
C -3.328 2.006 0.778
H 1.889 -0.638 2.157
H 0.453 0.926 3.477
H -4.717 3.422 0.701
C -1.027 1.093 1.909
C 0.966 -0.242 1.771

Harmonic vibrations (cm^-1): 24, 36, 57, 85, 89, 91, 135, 159, 170, 182, 200, 264, 270, 296, 314, 350, 370, 430, 451, 468, 473, 492, 545, 571, 630, 645, 667, 708, 727, 741, 748, 798, 804, 812, 818, 853, 870, 882, 891, 954, 960, 978, 982, 1006, 1014, 1028, 1066, 1143, 1179, 1208, 1229, 1239, 1266, 1281, 1299, 1339, 1360, 1364, 1399, 1420, 1441, 1447, 1461, 1477, 1490, 1494, 1531, 1564, 1625, 1645, 1672, 1756, 3045, 3064, 3125, 3135, 3151, 3152, 3184, 3240, 3258, 3531, 3536, 3823
Zero-point energy: 602.2 kJ/mol
Entropy at 298.15 K (vibrations below 60 cm^-1 counted as 60): 550.6 J/(mol K)
Rotational constants (GHz): 0.763, 0.167, 0.142

**C=CO[C@@H](C=O)/C=C/O, C6H8O3**

17
C=CO[C@@H](C=O)/C=C/O
H 0.630 -2.445 2.852
C -1.539 -0.062 0.458
C -0.182 0.630 -1.437
H -1.507 0.722 1.236
C 0.344 -1.894 1.971
H 1.872 -0.462 2.267
H -0.153 -1.333 -0.569
O -2.553 -0.637 0.159
C -0.211 -0.287 -0.253
H -0.490 -2.262 1.395
O 0.713 2.530 -2.583
H 1.402 1.877 -0.795
H 0.035 2.302 -3.224
C 0.659 1.657 -1.545
H -0.923 0.429 -2.202
C 1.043 -0.802 1.664
O 0.861 0.036 0.608

Harmonic vibrations (cm^-1): 63, 86, 122, 138, 184, 208, 263, 316, 379, 427, 460, 482, 627, 688, 716, 812, 852, 929, 981, 990, 996, 1008, 1084, 1113, 1156, 1239, 1259, 1292, 1334, 1351, 1363, 1393, 1402, 1454, 1679, 1726, 1785, 2943, 3038, 3169, 3181, 3215, 3239, 3274, 3820
Zero-point energy: 348.3 kJ/mol
Entropy at 298.15 K (vibrations below 60 cm^-1 counted as 60): 405.6 J/(mol K)
Rotational constants (GHz): 2.564, 1.013, 0.762

**C=CO[C@@H](C=O)/C=C\O, C6H8O3**

17
C=CO[C@@H](C=O)/C=C\O
H -1.249 -1.369 2.717
C 1.598 1.919 -0.850
C 0.906 1.449 0.193
H -1.477 -3.215 1.177
H -0.646 -2.279 -0.180
O -0.780 0.106 -2.003
H 1.009 0.699 -2.204
C -0.963 0.232 -0.812
O 1.715 1.350 -2.067
C 0.175 0.138 0.185
H 0.837 -0.680 -0.122
H 2.161 2.838 -0.776
C -1.002 -2.309 0.838
H -1.951 0.485 -0.397
C -0.883 -1.301 1.703
H 0.874 2.018 1.109
O -0.323 -0.082 1.489

Harmonic vibrations (cm^-1): 71, 103, 151, 180, 201, 230, 285, 365, 367, 513, 525, 630, 645, 705, 716, 736, 849, 936, 961, 986, 995, 1030, 1082, 1089, 1155, 1237, 1262, 1297, 1332, 1358, 1388, 1408, 1448, 1455, 1677, 1702, 1758, 2985, 3009, 3182, 3206, 3217, 3229, 3274, 3639
Zero-point energy: 350.3 kJ/mol
Entropy at 298.15 K (vibrations below 60 cm^-1 counted as 60): 392.0 J/(mol K)
Rotational constants (GHz): 3.064, 1.088, 0.893